## Bracelet cut from table salt, Na17Cl17, computed

Root-mean-square spreads of the atoms along three axes (Å): as cut 5.9 × 4.8 × 1.1, relaxed 2.8 × 2.6 × 2.0

Energy released: 17.9 eV, ±2%

* * *

## Castle cut from germanium, Ge75H104, heated, 1.5 ps at each temperature

temperature (K)	bonds left from before heating	pieces	outcome
300	100%	1	holds its shape
700	100%	1	holds its shape
1100	100%	1	holds its shape
1600	100%	1	holds its shape
2200	96%	1	holds its shape

* * *

## Cup cut from germanium, Ge61H68, heated, 1.5 ps at each temperature

temperature (K)  bonds left from before heating  pieces  outcome
300              100%                            1       holds its shape
700              100%                            1       holds its shape
1100             100%                            1       holds its shape
1600             100%                            1       holds its shape
2200             96%                             1       holds its shape

* * *

## Horse cut from gallium nitride, Ga21N21, heated, 1.5 ps at each temperature

| temperature (K) | bonds left from before heating | pieces | outcome |
| --- | --- | --- | --- |
| 300 | 96% | 1 | bends but holds |
| 700 | 93% | 1 | bends but holds |
| 1100 | 93% | 1 | bends but holds |
| 1600 | 93% | 1 | bends but holds |
| 2200 | 86% | 1 | bends but holds |

Relaxed (Å):
Ga -6.27 0.37 0.10
N -0.09 -0.67 -3.23
N -5.87 -0.65 -1.26
N -6.11 1.34 1.61
Ga -0.89 -1.01 -1.66
Ga -0.68 -0.15 -4.94
Ga -4.08 -0.36 -1.37
Ga -2.88 1.49 -3.51
Ga -4.35 1.33 1.58
N -1.51 -1.18 -6.35
N -2.57 -1.33 -0.86
N -2.22 1.12 -5.07
N -2.61 1.23 1.19
N -3.38 1.47 -1.82
Ga -1.90 -0.41 0.65
Ga 1.51 -1.26 0.78
Ga -2.68 0.31 -6.75
Ga -2.06 2.08 -0.58
N -0.11 -0.34 0.02
Ga 0.40 1.58 -0.42
N 1.55 2.42 0.85
Ga 1.85 1.49 2.38
N 3.03 -1.10 -3.53
N 1.69 -0.37 2.54
N 1.05 0.78 -4.91
N 4.63 1.40 0.31
N 3.45 2.06 3.39
Ga 4.16 -1.41 -2.18
Ga 3.29 -0.97 3.19
Ga 1.66 0.19 -3.10
Ga 5.05 -0.47 0.30
Ga 3.55 1.51 5.10
Ga 2.97 1.88 -0.35
Ga 4.65 1.38 2.15
N 5.39 -1.70 -0.98
N 4.22 -1.52 4.69
N 1.81 1.41 -1.71
N 5.08 -0.53 2.24
N 3.56 0.88 6.71
Ga 5.86 -1.41 3.77
Ga 3.91 -0.91 6.46
N 4.11 -2.19 7.85

* * *

## Ring cut from silicon carbide, C23H82Si22, heated, 1.5 ps at each temperature

temperature (K): 300, 700, 1100, 1600, 2200
bonds left from before heating: 100%, 100%, 100%, 100%, 100%
pieces: 1, 1, 1, 1, 1
outcome: holds its shape, holds its shape, holds its shape, bends but holds, bends but holds

* * *

## Rocket cut from silicon, H38Si29, heated, 1.5 ps at each temperature

{"temperature (K)": "300", "bonds left from before heating": "100%", "pieces": "1", "outcome": "holds its shape"}
{"temperature (K)": "700", "bonds left from before heating": "100%", "pieces": "1", "outcome": "holds its shape"}
{"temperature (K)": "1100", "bonds left from before heating": "100%", "pieces": "1", "outcome": "holds its shape"}
{"temperature (K)": "1600", "bonds left from before heating": "100%", "pieces": "1", "outcome": "holds its shape"}
{"temperature (K)": "2200", "bonds left from before heating": "100%", "pieces": "1", "outcome": "holds its shape"}